## Deprotonation enthalpies, computed (gas phase, 298.15 K, ±0.5 kcal/mol)

### COC(=O)N1CC(O)CC1=O

ion formed	atom	deprotonation enthalpy (kcal/mol)
COC(=O)N1CC(O)[CH-]C1=O	C	352.7
COC(=O)N1CC([O-])CC1=O	O	359.3

### COC(=O)N1CC(OC(C)=O)CC1=O

ion formed	atom	deprotonation enthalpy (kcal/mol)
COC(=O)N1CC(OC(C)=O)[CH-]C1=O	C	351.1
[CH2-]C(=O)OC1CC(=O)N(C(=O)OC)C1	C	362.1

### COC(=O)N1CC(S(C)(=O)=O)CC1=O

ion formed	atom	deprotonation enthalpy (kcal/mol)
COC(=O)N1CC(S(C)(=O)=O)[CH-]C1=O	C	343.1
[CH2-]S(=O)(=O)C1CC(=O)N(C(=O)OC)C1	C	353.6
COC(=O)N1C[C-](S(C)(=O)=O)CC1=O	C	354.6

### COC(=O)N1CC(c2ccccc2)CC1=O

ion formed	atom	deprotonation enthalpy (kcal/mol)
COC(=O)N1CC(c2ccccc2)[CH-]C1=O	C	358.3

### COC1CC(=O)N(C(=O)O)C1

ion formed	atom	deprotonation enthalpy (kcal/mol)
COC1CC(=O)N(C(=O)[O-])C1	O	341.3
COC1[CH-]C(=O)N(C(=O)O)C1	C	343.1

### COC1CC(=O)N(C(C)(C)C)C1

ion formed	atom	deprotonation enthalpy (kcal/mol)
COC1[CH-]C(=O)N(C(C)(C)C)C1	C	365.6

### COC1CC(=O)N(C(C)=O)C1

ion formed	atom	deprotonation enthalpy (kcal/mol)
COC1[CH-]C(=O)N(C(C)=O)C1	C	352.0
[CH2-]C(=O)N1CC(OC)CC1=O	C	364.5

### COC1CC(=O)N(C(C)C)C1

ion formed	atom	deprotonation enthalpy (kcal/mol)
COC1[CH-]C(=O)N(C(C)C)C1	C	366.6